# Conformers (calculated, gas phase, atoms numbered as in the SMILES, hydrogens last, machine-learned potential, ±0.004 eV)

## O=C(O)[C@H]1C=CCC[C@@H]1[C@H]1CO1

| conformer | shape | energy above the lowest (eV) |
| --- | --- | --- |
| 1 | O1-C2-O3-H13 2°; O1-C2-C4-C5 -105°; C8-C9-C10-C11 -140° | 0.000 |
| 2 | O1-C2-O3-H13 1°; O1-C2-C4-C5 -111°; C8-C9-C10-C11 -27° | 0.028 |
| 3 | O1-C2-O3-H13 0°; O1-C2-C4-C5 124°; C8-C9-C10-C11 -21° | 0.072 |

## O=C(O)[C@H]1C=CCC[C@@H]1[C@@H]1CO1

| conformer | shape | energy above the lowest (eV) |
| --- | --- | --- |
| 1 | O1-C2-O3-H13 1°; O1-C2-C4-C5 -117°; C8-C9-C10-C11 -101° | 0.000 |
| 2 | O1-C2-O3-H13 1°; O1-C2-C4-C5 -121°; C8-C9-C10-C11 137° | 0.006 |
| 3 | O1-C2-O3-H13 1°; O1-C2-C4-C5 -112°; C8-C9-C10-C11 13° | 0.008 |
| 4 | O1-C2-O3-H13 -1°; O1-C2-C4-C5 119°; C8-C9-C10-C11 143° | 0.012 |
| 5 | O1-C2-O3-H13 -1°; O1-C2-C4-C5 -20°; C8-C9-C10-C11 139° | 0.049 |

## O=C(O)[C@H]1C=CCC[C@H]1O

| conformer | shape | energy above the lowest (eV) |
| --- | --- | --- |
| 1 | O1-C2-O3-H11 1°; O1-C2-C4-C5 -119°; C8-C9-O10-H20 63°; hydrogen bond O10-H···O1 2.07 Å | 0.000 |
| 2 | O1-C2-O3-H11 1°; O1-C2-C4-C5 -124°; C8-C9-O10-H20 -180°; hydrogen bond O10-H···O1 2.02 Å | 0.004 |
| 3 | O1-C2-O3-H11 -2°; O1-C2-C4-C5 -8°; C8-C9-O10-H20 73° | 0.067 |
| 4 | O1-C2-O3-H11 2°; O1-C2-C4-C5 163°; C8-C9-O10-H20 73° | 0.120 |
| 5 | O1-C2-O3-H11 -176°; O1-C2-C4-C5 76°; C8-C9-O10-H20 58°; hydrogen bond O3-H···O10 1.76 Å | 0.132 |

## O=C(O)[C@H]1C=CCC[C@H]1c1ccc(F)cc1

| conformer | shape | energy above the lowest (eV) |
| --- | --- | --- |
| 1 | O1-C2-O3-H17 -2°; O1-C2-C4-C5 -1°; C8-C9-C10-C11 94° | 0.000 |
| 2 | O1-C2-O3-H17 1°; O1-C2-C4-C5 -80°; C8-C9-C10-C11 -151° | 0.004 |
| 3 | O1-C2-O3-H17 1°; O1-C2-C4-C5 111°; C8-C9-C10-C11 -157° | 0.052 |